# Geometry, calculated (isolated molecules, Å, at the energy minimum)

34
C9H16BrClN4O2Si
C -1.581 0.690 0.229
C -2.925 0.973 0.424
H 1.835 -0.841 1.865
Si -0.418 1.063 -1.166
Cl -0.896 -1.582 -2.530
C 0.596 -2.475 -0.031
C 0.964 2.297 -0.766
N 2.052 1.977 0.160
C -1.282 1.776 -2.647
H -2.126 1.168 -2.962
C 0.386 -0.568 -1.795
N -3.403 0.506 1.603
H -0.569 1.836 -3.471
H -0.353 -0.404 1.651
H 0.478 3.216 -0.423
C -2.357 -0.081 2.154
Br -4.082 1.906 -0.715
H 2.573 1.201 -0.236
H -0.469 -2.296 0.121
O 1.463 1.366 1.329
H 0.822 -3.576 1.779
C 1.303 -2.733 1.287
H 0.666 -3.343 -0.692
H 1.064 -0.283 -2.600
N -1.255 0.003 1.389
H -2.359 -0.576 3.110
O 2.322 -0.906 -0.521
C 1.198 -1.305 -0.767
H 1.638 2.014 2.015
H 1.401 -1.798 3.108
N 1.174 -1.555 2.153
H -1.649 2.781 -2.438
H 2.345 -3.003 1.100
H 1.445 2.553 -1.716

Structure: C[Si@@](CNO)(c1[nH]cnc1Br)[C@H](Cl)C(=O)CCN

41
C12H23NO4Si
O 3.094 -0.227 -0.643
H 1.408 1.768 -1.248
C -1.377 0.642 -0.442
H -1.439 2.343 -1.779
H -1.238 0.794 -3.566
O 1.585 -1.605 3.198
H -3.104 -1.093 -2.084
H -1.132 1.289 2.630
C -0.915 -0.766 -0.637
C -1.980 1.410 -1.608
C -1.580 -0.776 2.674
C 1.011 0.768 -1.454
H 0.432 0.845 -2.373
H 2.695 1.923 1.141
H 3.598 0.589 -0.661
H -0.154 -1.912 3.247
N -0.980 -1.292 -1.978
C 1.818 -1.233 1.816
C -0.585 0.351 2.712
H -2.264 -1.412 -3.611
Si 0.805 0.327 1.420
C 2.161 -0.181 -1.725
C -2.200 -0.870 -2.668
O -1.106 -1.981 3.038
H 1.211 2.761 1.596
H -1.902 0.811 0.488
H 2.133 1.874 2.811
C 0.116 0.319 -0.313
H -2.981 0.967 -3.471
H -1.163 -1.470 0.151
H -0.065 0.340 3.673
H -0.924 -2.299 -1.946
C 1.807 1.864 1.769
C -2.103 0.622 -2.924
H -2.985 1.694 -1.292
H 2.674 0.092 -2.650
H 1.779 -1.194 -1.838
H 1.529 -2.053 1.153
O -2.725 -0.653 2.322
H 2.169 -2.334 3.417
H 2.878 -1.043 1.655

Structure: C[Si@@](CO)(CC(=O)O)[C@@]1(CCO)[C@@H]2NCCC[C@@H]21

41
C12H23NO4Si
H -4.213 0.285 -1.494
O 3.384 0.460 -1.546
C 0.824 -0.057 2.848
H 0.552 3.803 0.687
H 1.440 0.796 3.157
C 0.819 -2.401 0.866
H 1.087 2.475 1.708
C 0.138 0.449 -0.111
H -1.556 2.478 0.808
H 3.245 0.761 1.010
C -1.117 -1.390 -1.992
O -0.563 0.198 3.076
Si 1.165 -0.581 1.061
C 0.527 1.906 -0.314
H -3.178 0.796 0.402
C 0.369 2.755 0.937
H 1.447 -2.965 1.559
H 3.586 -0.958 1.318
C -0.591 -0.128 -1.346
H 1.100 -0.880 3.513
H -0.117 2.337 -1.086
C -1.343 0.111 -0.098
H -0.723 0.702 -2.032
C -3.129 0.270 -1.596
C 3.342 -0.421 -0.724
O -0.922 2.613 1.526
H -2.883 0.902 -2.449
H -0.792 1.009 2.598
C -2.674 -1.189 -1.892
H -0.220 -2.639 1.094
H -1.536 -0.806 0.453
H -0.833 -2.299 -1.465
H 1.552 1.982 -0.682
C 3.005 -0.259 0.715
H -0.793 -1.488 -3.028
N -2.526 0.889 -0.367
H -3.165 -1.505 -2.813
H -3.060 -1.833 -1.099
H 1.045 -2.745 -0.143
H 3.741 -1.718 -2.003
O 3.565 -1.716 -1.054

Structure: C[Si@@](CO)(CC(=O)O)[C@@]1(CCO)[C@H]2CCCN[C@@H]21